Calculated conformers (isolated molecules, atoms numbered as in the SMILES, hydrogens last, machine-learned potential, ±0.4 kJ/mol)

CC(=O)C[C@H](O)C(=O)C[S@](C)=O:

conformer: shape, relative energy (kJ/mol)
- 1: C1-C2-C4-C5 -173°; C2-C4-C5-O6 -158°; C4-C5-O6-H19 -118°; C4-C5-C7-O8 114°; C5-C7-C9-S10 104°; hydrogen bond O6-H···O8 1.98 Å, 0.0
- 2: C1-C2-C4-C5 -153°; C2-C4-C5-O6 -167°; C4-C5-O6-H19 151°; C4-C5-C7-O8 -17°; C5-C7-C9-S10 56°; hydrogen bond O6-H···O12 1.95 Å, 0.9
- 3: C1-C2-C4-C5 152°; C2-C4-C5-O6 63°; C4-C5-O6-H19 -49°; C4-C5-C7-O8 -7°; C5-C7-C9-S10 90°; hydrogen bond O6-H···O3 1.96 Å, 3.3
- 4: C1-C2-C4-C5 -143°; C2-C4-C5-O6 -163°; C4-C5-O6-H19 -75°; C4-C5-C7-O8 -23°; C5-C7-C9-S10 -98°; hydrogen bond O6-H···O12 1.84 Å, 6.4
- 5: C1-C2-C4-C5 173°; C2-C4-C5-O6 66°; C4-C5-O6-H19 -62°; C4-C5-C7-O8 -29°; C5-C7-C9-S10 -85°; hydrogen bond O6-H···O3 2.16 Å, 6.5

Cc1cncc(/C=N\c2ccc(C(=O)NC(C)(C)C)c(Cl)c2)n1:

- 1: C5-C6-C7-N8 27°; C7-N8-C9-C10 -115°; C11-C12-C13-O14 -28°; C12-C13-N15-C16 179°; C13-N15-C16-C17 64°, 0.0
- 2: C5-C6-C7-N8 27°; C7-N8-C9-C10 -116°; C11-C12-C13-O14 -31°; C12-C13-N15-C16 -180°; C13-N15-C16-C17 63°, 0.0
- 3: C5-C6-C7-N8 -26°; C7-N8-C9-C10 -69°; C11-C12-C13-O14 -25°; C12-C13-N15-C16 180°; C13-N15-C16-C17 63°, 0.4
- 4: C5-C6-C7-N8 23°; C7-N8-C9-C10 71°; C11-C12-C13-O14 -32°; C12-C13-N15-C16 177°; C13-N15-C16-C17 -178°, 0.8
- 5: C5-C6-C7-N8 -21°; C7-N8-C9-C10 -74°; C11-C12-C13-O14 30°; C12-C13-N15-C16 -179°; C13-N15-C16-C17 178°, 2.0

C#CC[C@H]1C[C@H]1/C=C/c1ccc(Cl)cc1:

- 1: C2-C3-C4-C5 -152°; C5-C6-C7-C8 -23°; C7-C8-C9-C10 -21°, 0.0
- 2: C2-C3-C4-C5 88°; C5-C6-C7-C8 -151°; C7-C8-C9-C10 -12°, 1.3
- 3: C2-C3-C4-C5 82°; C5-C6-C7-C8 -15°; C7-C8-C9-C10 175°, 2.8
- 4: C2-C3-C4-C5 -164°; C5-C6-C7-C8 125°; C7-C8-C9-C10 -15°, 5.7

C#CC[C@H]1C[C@@H]1/C=C/c1ccc(Cl)cc1:

- 1: C2-C3-C4-C5 -35°; C5-C6-C7-C8 147°; C7-C8-C9-C10 7°, 0.0
- 2: C2-C3-C4-C5 -37°; C5-C6-C7-C8 13°; C7-C8-C9-C10 170°, 5.2
- 3: C2-C3-C4-C5 -153°; C5-C6-C7-C8 17°; C7-C8-C9-C10 -164°, 5.8
- 4: C2-C3-C4-C5 -155°; C5-C6-C7-C8 -97°; C7-C8-C9-C10 -16°, 6.7
- 5: C2-C3-C4-C5 82°; C5-C6-C7-C8 13°; C7-C8-C9-C10 -15°, 7.6

O=C(N[C@H]1Oc2nncc(CO)c2CS1)C1CCC1:

- 1: O1-C2-N3-C4 7°; C2-N3-C4-O5 111°; C9-C10-C11-O12 -123°; C10-C11-O12-H25 63°; O1-C2-C16-C17 -41°, 0.0
- 2: O1-C2-N3-C4 15°; C2-N3-C4-O5 97°; C9-C10-C11-O12 112°; C10-C11-O12-H25 -61°; O1-C2-C16-C17 -83°, 0.2
- 3: O1-C2-N3-C4 15°; C2-N3-C4-O5 96°; C9-C10-C11-O12 -124°; C10-C11-O12-H25 64°; O1-C2-C16-C17 -90°, 1.6
- 4: O1-C2-N3-C4 6°; C2-N3-C4-O5 110°; C9-C10-C11-O12 -123°; C10-C11-O12-H25 64°; O1-C2-C16-C17 -21°, 2.7
- 5: O1-C2-N3-C4 5°; C2-N3-C4-O5 117°; C9-C10-C11-O12 -123°; C10-C11-O12-H25 178°; O1-C2-C16-C17 -47°, 3.1

FC(F)(F)Cc1cccc(CCl)c1:

- 1: F1-C2-C5-C6 60°; C2-C5-C6-C7 -93°; C9-C10-C11-Cl12 -94°, 0.0
- 2: F1-C2-C5-C6 180°; C2-C5-C6-C7 -90°; C9-C10-C11-Cl12 90°, 1.2